Computed bond lengths and angles (isolated molecules, atoms numbered as in the SMILES, hydrogens last):

NC(=O)[C@H](Br)Cc1ccco1:

bond: length (Å)
N1-C2: 1.347
C2=O3: 1.217
C2-C4: 1.525
C4-Br5: 1.953
C4-C6: 1.528
C6-C7: 1.481
C7:C8: 1.355
C8:C9: 1.433
C9:C10: 1.353
C10:O11: 1.362
O11:C7: 1.363

angle: value (degrees)
N1-C2-O3: 123.8
N1-C2-C4: 118.7
O3-C2-C4: 117.5
C2-C4-Br5: 114.7
C2-C4-C6: 109.7
Br5-C4-C6: 110.2
C4-C6-C7: 113.1
C6-C7-C8: 133.6
C6-C7-O11: 116.2
C8-C7-O11: 110.2
C7-C8-C9: 106.4
C8-C9-C10: 106.0
C9-C10-O11: 110.6
C10-O11-C7: 106.9

NC(=O)C[C@H](Br)[C@H]1CO1:

bond: length (Å)
N1-C2: 1.358
C2=O3: 1.214
C2-C4: 1.517
C4-C5: 1.513
C5-Br6: 1.956
C5-C7: 1.497
C7-C8: 1.457
C8-O9: 1.435
O9-C7: 1.428

angle: value (degrees)
N1-C2-O3: 122.9
N1-C2-C4: 115.6
O3-C2-C4: 121.5
C2-C4-C5: 110.9
C4-C5-Br6: 109.8
C4-C5-C7: 112.7
Br6-C5-C7: 107.6
C5-C7-C8: 120.6
C5-C7-O9: 113.8
C8-C7-O9: 59.7
C7-C8-O9: 59.2
C8-O9-C7: 61.2

NC(=O)C[C@H](Br)[C@@H]1CO1:

bond: length (Å)
N1-C2: 1.357
C2=O3: 1.216
C2-C4: 1.520
C4-C5: 1.517
C5-Br6: 1.956
C5-C7: 1.495
C7-C8: 1.465
C8-O9: 1.432
O9-C7: 1.419

angle: value (degrees)
N1-C2-O3: 122.5
N1-C2-C4: 115.1
O3-C2-C4: 122.4
C2-C4-C5: 111.1
C4-C5-Br6: 108.7
C4-C5-C7: 112.6
Br6-C5-C7: 108.6
C5-C7-C8: 120.1
C5-C7-O9: 116.3
C8-C7-O9: 59.5
C7-C8-O9: 58.6
C8-O9-C7: 61.8

N[C@H](Br)CBr:

bond: length (Å)
N1-C2: 1.404
C2-Br3: 2.018
C2-C4: 1.509
C4-Br5: 1.939

angle: value (degrees)
N1-C2-Br3: 114.3
N1-C2-C4: 112.7
Br3-C2-C4: 108.3
C2-C4-Br5: 112.6

N[C@H](Br)CC(F)(F)F:

bond: length (Å)
N1-C2: 1.401
C2-Br3: 2.028
C2-C4: 1.515
C4-C5: 1.512
C5-F6: 1.340
C5-F7: 1.338
C5-F8: 1.334

angle: value (degrees)
N1-C2-Br3: 113.9
N1-C2-C4: 113.2
Br3-C2-C4: 105.3
C2-C4-C5: 113.3
C4-C5-F6: 110.0
C4-C5-F7: 111.8
C4-C5-F8: 113.0
F6-C5-F7: 107.2
F6-C5-F8: 107.0
F7-C5-F8: 107.6

N[C@H](Br)CCCl:

bond: length (Å)
N1-C2: 1.407
C2-Br3: 2.031
C2-C4: 1.513
C4-C5: 1.512
C5-Cl6: 1.789

angle: value (degrees)
N1-C2-Br3: 112.7
N1-C2-C4: 111.6
Br3-C2-C4: 108.0
C2-C4-C5: 115.1
C4-C5-Cl6: 111.2